Conformers, calculated (isolated molecules, atoms numbered as in the SMILES, hydrogens last, machine-learned potential, ±0.4 kJ/mol):

**C=CCc1cccc(S)c1**

| conformer | shape | relative energy (kJ/mol) |
| --- | --- | --- |
| 1 | C1-C2-C3-C4 1°; C2-C3-C4-C5 88°; C7-C8-S9-H19 -180° | 0.00 |
| 2 | C1-C2-C3-C4 119°; C2-C3-C4-C5 129°; C7-C8-S9-H19 177° | 0.05 |
| 3 | C1-C2-C3-C4 0°; C2-C3-C4-C5 88°; C7-C8-S9-H19 -1° | 0.08 |
| 4 | C1-C2-C3-C4 119°; C2-C3-C4-C5 109°; C7-C8-S9-H19 -5° | 0.68 |

**C=CCc1cccc(SC)c1**

| conformer | shape | relative energy (kJ/mol) |
| --- | --- | --- |
| 1 | C1-C2-C3-C4 120°; C2-C3-C4-C5 127°; C7-C8-S9-C10 -178° | 0.00 |
| 2 | C1-C2-C3-C4 2°; C2-C3-C4-C5 89°; C7-C8-S9-C10 0° | 0.66 |
| 3 | C1-C2-C3-C4 119°; C2-C3-C4-C5 111°; C7-C8-S9-C10 -2° | 1.39 |
| 4 | C1-C2-C3-C4 -1°; C2-C3-C4-C5 92°; C7-C8-S9-C10 -124° | 4.31 |
| 5 | C1-C2-C3-C4 1°; C2-C3-C4-C5 88°; C7-C8-S9-C10 128° | 4.70 |

**C=Cc1cccc(CC(=C)C)c1**

| conformer | shape | relative energy (kJ/mol) |
| --- | --- | --- |
| 1 | C1-C2-C3-C4 -178°; C6-C7-C8-C9 -63°; C7-C8-C9-C10 117° | 0.00 |
| 2 | C1-C2-C3-C4 1°; C6-C7-C8-C9 117°; C7-C8-C9-C10 116° | 0.01 |
| 3 | C1-C2-C3-C4 -174°; C6-C7-C8-C9 117°; C7-C8-C9-C10 117° | 0.11 |
| 4 | C1-C2-C3-C4 3°; C6-C7-C8-C9 62°; C7-C8-C9-C10 -117° | 0.33 |

**C=Cc1cccc(CC(=O)OC)c1**

| conformer | shape | relative energy (kJ/mol) |
| --- | --- | --- |
| 1 | C1-C2-C3-C4 -169°; C6-C7-C8-C9 101°; C7-C8-C9-O10 91°; C8-C9-O11-C12 176° | 0.00 |
| 2 | C1-C2-C3-C4 177°; C6-C7-C8-C9 -71°; C7-C8-C9-O10 92°; C8-C9-O11-C12 176° | 0.11 |
| 3 | C1-C2-C3-C4 8°; C6-C7-C8-C9 103°; C7-C8-C9-O10 91°; C8-C9-O11-C12 175° | 0.14 |
| 4 | C1-C2-C3-C4 -175°; C6-C7-C8-C9 85°; C7-C8-C9-O10 -95°; C8-C9-O11-C12 -176° | 0.17 |
| 5 | C1-C2-C3-C4 -8°; C6-C7-C8-C9 -82°; C7-C8-C9-O10 94°; C8-C9-O11-C12 175° | 0.35 |

**C=Cc1cccc(CC(C)C)c1**

| conformer | shape | relative energy (kJ/mol) |
| --- | --- | --- |
| 1 | C1-C2-C3-C4 -171°; C6-C7-C8-C9 77°; C7-C8-C9-C10 -175° | 0.00 |
| 2 | C1-C2-C3-C4 10°; C6-C7-C8-C9 -103°; C7-C8-C9-C10 -175° | 0.21 |
| 3 | C1-C2-C3-C4 6°; C6-C7-C8-C9 76°; C7-C8-C9-C10 62° | 0.23 |
| 4 | C1-C2-C3-C4 -10°; C6-C7-C8-C9 75°; C7-C8-C9-C10 -175° | 0.24 |
| 5 | C1-C2-C3-C4 -170°; C6-C7-C8-C9 106°; C7-C8-C9-C10 -62° | 0.33 |

**C=Cc1cccc(CC2CCC2)c1**

| conformer | shape | relative energy (kJ/mol) |
| --- | --- | --- |
| 1 | C1-C2-C3-C4 -169°; C6-C7-C8-C9 87°; C7-C8-C9-C10 68° | 0.00 |
| 2 | C1-C2-C3-C4 -1°; C6-C7-C8-C9 96°; C7-C8-C9-C10 -172° | 0.19 |
| 3 | C1-C2-C3-C4 -4°; C6-C7-C8-C9 84°; C7-C8-C9-C10 69° | 0.20 |
| 4 | C1-C2-C3-C4 175°; C6-C7-C8-C9 -97°; C7-C8-C9-C10 67° | 0.31 |
| 5 | C1-C2-C3-C4 -7°; C6-C7-C8-C9 90°; C7-C8-C9-C10 53° | 1.84 |